# Calculated bond dissociation enthalpy by substituent (gas phase, 298.15 K, machine-learned potential, ±3 kJ/mol)

substituent: molecule, product, bond dissociation enthalpy (kJ/mol)
- phenyl: CC(CCC1CC1)c1ccccc1, C[C](CCC1CC1)c1ccccc1 + [H], 365
- acetyl: CC(=O)C(C)CCC1CC1, C[C](CCC1CC1)C(C)=O + [H], 370
- azidocarbonyl: CC(CCC1CC1)C(=O)N=[N+]=[N-], C[C](CCC1CC1)C(=O)N=[N+]=[N-] + [H], 371
- cyano: CC(C#N)CCC1CC1, C[C](C#N)CCC1CC1 + [H], 377
- carbamoyl: CC(CCC1CC1)C(N)=O, C[C](CCC1CC1)C(N)=O + [H], 381
- methylthio: CSC(C)CCC1CC1, CS[C](C)CCC1CC1 + [H], 384
- methylsulfonyl: CC(CCC1CC1)S(C)(=O)=O, C[C](CCC1CC1)S(C)(=O)=O + [H], 400
- aminomethyl: CC(CN)CCC1CC1, C[C](CN)CCC1CC1 + [H], 404
- methyl: CC(C)CCC1CC1, C[C](C)CCC1CC1 + [H], 404
- chloro: CC(Cl)CCC1CC1, C[C](Cl)CCC1CC1 + [H], 404
- phosphonooxy: CC(CCC1CC1)OP(=O)(O)O, C[C](CCC1CC1)OP(=O)(O)O + [H], 412
- dimethoxyphosphoryloxy: COP(=O)(OC)OC(C)CCC1CC1, COP(=O)(OC)O[C](C)CCC1CC1 + [H], 412

- methylsulfonyl: CS(=O)(=O)C1CCN(c2ccccc2)C1, CS(=O)(=O)C1[CH]CN(c2ccccc2)C1 + [H], 403
- methylthio: CSC1CCN(c2ccccc2)C1, CSC1[CH]CN(c2ccccc2)C1 + [H], 404
- chloro: ClC1CCN(c2ccccc2)C1, ClC1[CH]CN(c2ccccc2)C1 + [H], 409
- tert-butyl: CC(C)(C)C1CCN(c2ccccc2)C1, CC(C)(C)C1[CH]CN(c2ccccc2)C1 + [H], 409
- benzyl: c1ccc(CC2CCN(c3ccccc3)C2)cc1, [CH]1CN(c2ccccc2)CC1Cc1ccccc1 + [H], 411
- cyclopropyl: c1ccc(N2CCC(C3CC3)C2)cc1, [CH]1CN(c2ccccc2)CC1C1CC1 + [H], 412
- aminomethyl: NCC1CCN(c2ccccc2)C1, NCC1[CH]CN(c2ccccc2)C1 + [H], 412
- ethyl: CCC1CCN(c2ccccc2)C1, CCC1[CH]CN(c2ccccc2)C1 + [H], 413
- carboxy: O=C(O)C1CCN(c2ccccc2)C1, O=C(O)C1[CH]CN(c2ccccc2)C1 + [H], 413
- hydroxy: OC1CCN(c2ccccc2)C1, OC1[CH]CN(c2ccccc2)C1 + [H], 413
- trifluoromethyl: FC(F)(F)C1CCN(c2ccccc2)C1, FC(F)(F)C1[CH]CN(c2ccccc2)C1 + [H], 414
- methoxy: COC1CCN(c2ccccc2)C1, COC1[CH]CN(c2ccccc2)C1 + [H], 417

- cyclopropyl: COC(=O)c1cccc2cc(C3CC3)[nH]c12, COC(=O)c1[c]ccc2cc(C3CC3)[nH]c12 + [H], 477
- hydroxymethyl: COC(=O)c1cccc2cc(CO)[nH]c12, COC(=O)c1[c]ccc2cc(CO)[nH]c12 + [H], 477
- ethyl: CCc1cc2cccc(C(=O)OC)c2[nH]1, CCc1cc2cc[c]c(C(=O)OC)c2[nH]1 + [H], 477
- vinyl: C=Cc1cc2cccc(C(=O)OC)c2[nH]1, C=Cc1cc2cc[c]c(C(=O)OC)c2[nH]1 + [H], 477
- methoxycarbonyl: COC(=O)c1cc2cccc(C(=O)OC)c2[nH]1, COC(=O)c1cc2cc[c]c(C(=O)OC)c2[nH]1 + [H], 477
- methyl: COC(=O)c1cccc2cc(C)[nH]c12, COC(=O)c1[c]ccc2cc(C)[nH]c12 + [H], 477
- mercapto: COC(=O)c1cccc2cc(S)[nH]c12, COC(=O)c1[c]ccc2cc(S)[nH]c12 + [H], 477
- formyl: COC(=O)c1cccc2cc(C=O)[nH]c12, COC(=O)c1[c]ccc2cc(C=O)[nH]c12 + [H], 477
- carbamoyl: COC(=O)c1cccc2cc(C(N)=O)[nH]c12, COC(=O)c1[c]ccc2cc(C(N)=O)[nH]c12 + [H], 477
- methylsulfonyl: COC(=O)c1cccc2cc(S(C)(=O)=O)[nH]c12, COC(=O)c1[c]ccc2cc(S(C)(=O)=O)[nH]c12 + [H], 478
- trifluoromethyl: COC(=O)c1cccc2cc(C(F)(F)F)[nH]c12, COC(=O)c1[c]ccc2cc(C(F)(F)F)[nH]c12 + [H], 478
- cyano: COC(=O)c1cccc2cc(C#N)[nH]c12, COC(=O)c1[c]ccc2cc(C#N)[nH]c12 + [H], 478